Tautomeric equilibria (calculated, isolated molecules, 298.15 K, from a machine-learned potential, ±0.5 kcal/mol)

| tautomer A | tautomer B | ΔH (A to B) (kcal/mol) | ΔG (A to B) (kcal/mol) |
| --- | --- | --- | --- |
| C=C(O)Oc1ccc2cccc(C(N)=O)c2c1 | CC(=O)Oc1ccc2cccc(C(N)=O)c2c1 | -24.7 | -25.2 |
| C=C(O)Oc1ccc2cccc(C(=N)O)c2c1 | CC(=O)Oc1ccc2cccc(C(N)=O)c2c1 | -37.2 | -37.9 |
| CC(=O)Oc1ccc2cccc(C(=N)O)c2c1 | CC(=O)Oc1ccc2cccc(C(N)=O)c2c1 | -11.7 | -12.1 |
| CC#CC=C(O)NC | CC#CCC(=O)NC | -17.0 | -17.9 |
| CC#CCC(O)=NC | CC#CCC(=O)NC | -15.6 | -16.0 |
| NC(O)C(=O)NC=[N+]([O-])O | NC(O)C(=O)NC[N+](=O)[O-] | -15.1 | -15.0 |
| NC(O)C(O)=NC=[N+]([O-])O | NC(O)C(=O)NC[N+](=O)[O-] | -22.9 | -23.1 |
| N=C(O)C(O)NC=[N+]([O-])O | NC(O)C(=O)NC[N+](=O)[O-] | -21.7 | -22.1 |
| NC(O)C(O)=NC[N+](=O)[O-] | NC(O)C(=O)NC[N+](=O)[O-] | -14.3 | -14.5 |